**Computed geometry and vibrations (isolated molecules, Å, at the energy minimum)**

C1CC[C@H]2OCC[C@@H]2NC1, C8H15NO:

25
C1CC[C@H]2OCC[C@@H]2NC1 C8H15NO
H 0.86 2.00 1.02
H 2.04 0.39 2.63
H 2.50 0.57 0.20
H 1.78 -1.36 -1.08
H -1.43 1.86 0.60
H -1.73 0.74 1.91
C 1.28 0.10 1.89
C 0.11 -0.25 -0.87
C 0.35 1.29 1.68
H -0.01 -0.78 -3.00
C -1.94 -0.33 -2.07
H -0.59 -2.01 -1.86
H 0.74 -0.75 2.31
C -0.55 -0.94 -2.06
H 0.21 1.82 2.63
C -1.04 0.98 1.10
H -2.70 -0.99 -2.47
C 2.03 -0.33 0.64
N 1.20 -1.03 -0.32
H 0.42 0.77 -1.16
H -1.95 0.60 -2.64
C -1.07 -0.17 0.10
H 2.84 -1.00 0.92
O -2.25 -0.04 -0.70
H -1.10 -1.13 0.63

Frequencies (harmonic, cm-1): 25, 83, 143, 213, 296, 310, 357, 378, 451, 496, 524, 588, 665, 754, 782, 826, 872, 883, 937, 944, 962, 997, 1003, 1040, 1071, 1105, 1113, 1129, 1138, 1183, 1198, 1202, 1223, 1241, 1261, 1273, 1301, 1313, 1321, 1348, 1366, 1376, 1382, 1393, 1403, 1410, 1437, 1486, 1494, 1498, 1501, 1505, 1513, 1539, 2933, 2935, 3010, 3019, 3026, 3034, 3045, 3054, 3071, 3075, 3082, 3090, 3094, 3113, 3524
Zero-point energy: 600 kJ/mol
Entropy at 298.15 K (vibrations below 60 cm^-1 counted as 60): 391.3 J/(mol K)
Rotational constants (GHz): 2.306, 1.140, 0.827

O=Cn1ncc([N+](=O)[O-])c1CNC(=O)c1cc(Br)ccc1S, C12H9BrN4O4S:

31
O=Cn1ncc([N+](=O)[O-])c1CNC(=O)c1cc(Br)ccc1S C12H9BrN4O4S
O -0.31 -2.37 1.99
C -3.73 1.32 0.18
H -1.84 0.82 4.13
S 1.64 2.81 -0.34
N -0.48 -1.09 -0.60
N -2.86 1.32 2.38
H 5.25 0.12 -2.06
O -0.29 -1.44 3.95
C -2.05 0.58 3.10
C -0.02 0.12 -1.02
C -1.56 -0.50 2.33
H 0.35 2.61 -0.64
C 3.41 -0.98 -2.14
C -1.86 -1.19 -0.18
O -0.77 1.07 -1.14
H -2.51 -0.83 -0.97
C 2.22 1.31 -1.05
N -0.66 -1.51 2.79
C 4.19 0.13 -1.85
H -4.08 2.29 0.55
H 0.17 -1.74 -0.19
C 3.59 1.26 -1.32
C -2.11 -0.39 1.07
O -4.03 0.81 -0.86
H -2.08 -2.24 0.02
H 4.20 2.14 -1.11
C 2.05 -0.96 -1.87
H 1.45 -1.83 -2.11
Br 4.19 -2.52 -2.89
N -2.89 0.72 1.15
C 1.44 0.17 -1.32

Frequencies (harmonic, cm-1): 12, 23, 33, 62, 70, 77, 81, 97, 136, 171, 178, 194, 218, 236, 268, 273, 277, 287, 300, 337, 339, 371, 384, 414, 447, 488, 516, 539, 553, 565, 587, 649, 673, 675, 710, 746, 759, 781, 795, 832, 837, 845, 868, 906, 918, 931, 979, 982, 1023, 1037, 1090, 1102, 1125, 1140, 1161, 1183, 1210, 1256, 1270, 1289, 1296, 1329, 1355, 1374, 1404, 1408, 1447, 1452, 1478, 1496, 1516, 1533, 1577, 1593, 1617, 1625, 1709, 1813, 2678, 3077, 3111, 3182, 3188, 3204, 3214, 3278, 3624
Zero-point energy: 550 kJ/mol
Entropy at 298.15 K (vibrations below 60 cm^-1 counted as 60): 619.5 J/(mol K)
Rotational constants (GHz): 0.341, 0.110, 0.102